Calculated reaction thermochemistry (isolated molecules, 298.15 K, from a machine-learned potential, ±0.6 kcal/mol)

| reaction | type | ΔH (kcal/mol) | ΔG (kcal/mol) |
| --- | --- | --- | --- |
| CON1CCC(Br)C1 + ammonia, N -> CON1CCC(N)C1 + hydrogen bromide, Br | exchange of bromine for amino | 4.8 | 5.3 |
| CON1CCC(Br)C1 -> CON1CC=CC1 + hydrogen bromide, Br | loss of hydrogen bromide | 17.8 | 7.1 |
| CNC(=O)CC(=O)O + methane, C -> acetic acid, CC(=O)O + N-methylacetamide, CNC(C)=O | exchange of groups with methane | 2.3 | -1.1 |
| CNC(=O)CC(=O)O + methylamine, CN -> CNC(=O)CC(=O)NC + water, O | condensation of the acid with methylamine | -8.5 | -7.7 |
| CCCOC(=O)NCF + chlorine, ClCl -> CC(Cl)COC(=O)NCF + hydrogen chloride, Cl | chlorination of a saturated carbon | -30.5 | -29.6 |
| CCCOC(=O)NCF + water, O -> 1-propanol, CCCO + O=C(O)NCF | hydrolysis of the C(=O)-O bond | 3.5 | 2.0 |